# Bond dissociation enthalpies, calculated (isolated molecules, 298.15 K, some bonds left out, ±0.5 kcal/mol)

## CSc1ccc(Cl)s1

bond: radicals formed, bond dissociation enthalpy (kcal/mol)
- C-S: [CH3] (methyl radical) + [S]c1ccc(Cl)s1, 61.3
- C-S: C[S] + Clc1cc[c]s1, 91.1
- C-Cl: CSc1cc[c]s1 + [Cl] (chlorine atom), 96.9
- C-H: [CH2]Sc1ccc(Cl)s1 + [H] (hydrogen atom), 94.9
- C-H: CSc1[c]cc(Cl)s1 + [H] (hydrogen atom), 116.0
- C-H: CSc1c[c]c(Cl)s1 + [H] (hydrogen atom), 116.8

## OCCC=CCF

- C-O: [OH] (hydroxyl radical) + [CH2]CC=CCF, 95.3
- C-C: [CH2]O + [CH2]C=CCF, 73.1
- C-C: [CH2]CO + [CH]=CCF, 102.7
- C-C: [CH]=CCCO + [CH2]F, 102.5
- C-F: [CH2]C=CCCO + [F] (fluorine atom), 97.6
- O-H: [O]CCC=CCF + [H] (hydrogen atom), 106.0
- C-H: O[CH]CC=CCF + [H] (hydrogen atom), 96.0
- C-H: OC[CH]C=CCF + [H] (hydrogen atom), 87.6
- C-H: OCC[C]=CCF + [H] (hydrogen atom), 108.6
- C-H: OCCC=[C]CF + [H] (hydrogen atom), 110.6
- C-H: OCCC=C[CH]F + [H] (hydrogen atom), 85.9

## CCOc1nnno1

- C-C: [CH3] (methyl radical) + [CH2]Oc1nnno1, 93.2
- C-O: [CH2]C (ethyl radical) + [O]c1nnno1, 77.4
- C-H: [CH2]COc1nnno1 + [H] (hydrogen atom), 103.1
- C-H: C[CH]Oc1nnno1 + [H] (hydrogen atom), 99.6

## NC(=O)c1cncnc1

- C-N: [NH2] (amino radical) + O=[C]c1cncnc1, 99.0
- C-C: N[C]=O + [c]1cncnc1, 100.5
- N-H: [NH]C(=O)c1cncnc1 + [H] (hydrogen atom), 111.2
- C-H: NC(=O)c1[c]ncnc1 + [H] (hydrogen atom), 104.1
- C-H: NC(=O)c1cn[c]nc1 + [H] (hydrogen atom), 109.3

## OOCC1CO1

- O-O: [OH] (hydroxyl radical) + [O]CC1CO1, 46.4
- C-O: [O]O + [CH2]C1CO1, 68.7
- O-H: [O]OCC1CO1 + [H] (hydrogen atom), 88.1
- C-H: OOC[C]1CO1 + [H] (hydrogen atom), 103.5
- C-H: OOCC1[CH]O1 + [H] (hydrogen atom), 105.1

## CCP(=O)(OC)OC

- C-C: [CH3] (methyl radical) + [CH2]P(=O)(OC)OC, 90.2
- C-P: [CH2]C (ethyl radical) + CO[P](=O)OC, 91.3
- O-P: CC[P](=O)OC + C[O] (methoxy radical), 109.5
- C-O: CCP([O])(=O)OC + [CH3] (methyl radical), 89.4
- C-H: [CH2]CP(=O)(OC)OC + [H] (hydrogen atom), 101.0
- C-H: C[CH]P(=O)(OC)OC + [H] (hydrogen atom), 98.6
- C-H: [CH2]OP(=O)(CC)OC + [H] (hydrogen atom), 99.7